Computed enthalpies of homolysis (gas phase, 298.15 K, ±2 kJ/mol)

CSc1cccc(S(=O)(=O)NCC(=O)O)c1

bond: radicals formed; enthalpy of homolysis (kJ/mol)
- C-S: [CH3] + O=C(O)CNS(=O)(=O)c1cccc([S])c1; 290.6
- C-S: C[S] + O=C(O)CNS(=O)(=O)c1c[c]ccc1; 367.3
- C-S: CSc1c[c]ccc1 + O=C(O)CN[S](=O)=O; 362.0
- N-S: CSc1cccc([S](=O)=O)c1 + [NH]CC(=O)O; 312.6
- C-N: CSc1cccc(S([NH])(=O)=O)c1 + [CH2]C(=O)O; 359.2
- C-C: [CH2]NS(=O)(=O)c1cccc(SC)c1 + O=[C]O; 368.8
- C-O: CSc1cccc(S(=O)(=O)NC[C]=O)c1 + [OH]; 462.8
- C-H: [CH2]Sc1cccc(S(=O)(=O)NCC(=O)O)c1 + [H]; 396.0
- C-H: CSc1[c]ccc(S(=O)(=O)NCC(=O)O)c1 + [H]; 475.4
- C-H: CSc1c[c]cc(S(=O)(=O)NCC(=O)O)c1 + [H]; 473.5
- C-H: CSc1cc[c]c(S(=O)(=O)NCC(=O)O)c1 + [H]; 483.0
- N-H: CSc1cccc(S(=O)(=O)[N]CC(=O)O)c1 + [H]; 445.5
- C-H: CSc1cccc(S(=O)(=O)N[CH]C(=O)O)c1 + [H]; 359.8
- O-H: CSc1cccc(S(=O)(=O)NCC([O])=O)c1 + [H]; 467.5
- C-H: CSc1[c]c(S(=O)(=O)NCC(=O)O)ccc1 + [H]; 474.3

CSc1cccc(S(=O)(=O)NCC(F)(F)F)c1

- C-S: [CH3] + O=S(=O)(NCC(F)(F)F)c1cccc([S])c1; 288.6
- C-S: C[S] + O=S(=O)(NCC(F)(F)F)c1c[c]ccc1; 364.2
- C-S: CSc1c[c]ccc1 + O=[S](=O)NCC(F)(F)F; 356.3
- N-S: CSc1cccc([S](=O)=O)c1 + [NH]CC(F)(F)F; 306.8
- C-N: CSc1cccc(S([NH])(=O)=O)c1 + [CH2]C(F)(F)F; 372.7
- C-C: [CH2]NS(=O)(=O)c1cccc(SC)c1 + F[C](F)F; 389.1
- C-F: CSc1cccc(S(=O)(=O)NC[C](F)F)c1 + [F]; 533.2
- C-H: [CH2]Sc1cccc(S(=O)(=O)NCC(F)(F)F)c1 + [H]; 394.7
- C-H: CSc1[c]ccc(S(=O)(=O)NCC(F)(F)F)c1 + [H]; 476.0
- C-H: CSc1c[c]cc(S(=O)(=O)NCC(F)(F)F)c1 + [H]; 473.0
- C-H: CSc1cc[c]c(S(=O)(=O)NCC(F)(F)F)c1 + [H]; 481.5
- N-H: CSc1cccc(S(=O)(=O)[N]CC(F)(F)F)c1 + [H]; 425.2
- C-H: CSc1cccc(S(=O)(=O)N[CH]C(F)(F)F)c1 + [H]; 398.6
- C-H: CSc1[c]c(S(=O)(=O)NCC(F)(F)F)ccc1 + [H]; 474.5

CSc1cccc(S(=O)(=O)NCC=O)c1

- C-S: [CH3] + O=CCNS(=O)(=O)c1cccc([S])c1; 291.7
- C-S: C[S] + O=CCNS(=O)(=O)c1c[c]ccc1; 365.7
- C-S: CSc1c[c]ccc1 + O=CCN[S](=O)=O; 359.7
- N-S: CSc1cccc([S](=O)=O)c1 + [NH]CC=O; 311.3
- C-N: CSc1cccc(S([NH])(=O)=O)c1 + [CH2]C=O; 345.4
- C-C: [CH2]NS(=O)(=O)c1cccc(SC)c1 + [CH]=O; 329.7
- C-H: [CH2]Sc1cccc(S(=O)(=O)NCC=O)c1 + [H]; 395.0
- C-H: CSc1[c]ccc(S(=O)(=O)NCC=O)c1 + [H]; 475.3
- C-H: CSc1c[c]cc(S(=O)(=O)NCC=O)c1 + [H]; 473.0
- C-H: CSc1cc[c]c(S(=O)(=O)NCC=O)c1 + [H]; 481.1
- N-H: CSc1cccc(S(=O)(=O)[N]CC=O)c1 + [H]; 442.0
- C-H: CSc1cccc(S(=O)(=O)N[CH]C=O)c1 + [H]; 338.7
- C-H: CSc1cccc(S(=O)(=O)NC[C]=O)c1 + [H]; 378.5
- C-H: CSc1[c]c(S(=O)(=O)NCC=O)ccc1 + [H]; 473.9

CSc1cccc(S(=O)(=O)NCCl)c1

- C-S: [CH3] + O=S(=O)(NCCl)c1cccc([S])c1; 290.8
- C-S: C[S] + O=S(=O)(NCCl)c1c[c]ccc1; 366.5
- C-S: CSc1c[c]ccc1 + O=[S](=O)NCCl; 361.0
- N-S: CSc1cccc([S](=O)=O)c1 + [NH]CCl; 310.7
- C-N: CSc1cccc(S([NH])(=O)=O)c1 + [CH2]Cl; 372.4
- C-Cl: [CH2]NS(=O)(=O)c1cccc(SC)c1 + [Cl]; 337.2
- C-H: [CH2]Sc1cccc(S(=O)(=O)NCCl)c1 + [H]; 395.4
- C-H: CSc1[c]ccc(S(=O)(=O)NCCl)c1 + [H]; 474.0
- C-H: CSc1c[c]cc(S(=O)(=O)NCCl)c1 + [H]; 473.5
- C-H: CSc1cc[c]c(S(=O)(=O)NCCl)c1 + [H]; 481.6
- N-H: CSc1cccc(S(=O)(=O)[N]CCl)c1 + [H]; 440.7
- C-H: CSc1cccc(S(=O)(=O)N[CH]Cl)c1 + [H]; 401.3
- C-H: CSc1[c]c(S(=O)(=O)NCCl)ccc1 + [H]; 476.1

CSc1cccc(S(=O)(=O)NCF)c1

- C-S: [CH3] + O=S(=O)(NCF)c1cccc([S])c1; 290.1
- C-S: C[S] + O=S(=O)(NCF)c1c[c]ccc1; 365.8
- C-S: CSc1c[c]ccc1 + O=[S](=O)NCF; 360.7
- N-S: CSc1cccc([S](=O)=O)c1 + [NH]CF; 309.5
- C-N: CSc1cccc(S([NH])(=O)=O)c1 + [CH2]F; 399.1
- C-F: [CH2]NS(=O)(=O)c1cccc(SC)c1 + [F]; 467.9
- C-H: [CH2]Sc1cccc(S(=O)(=O)NCF)c1 + [H]; 395.3
- C-H: CSc1[c]ccc(S(=O)(=O)NCF)c1 + [H]; 473.8
- C-H: CSc1c[c]cc(S(=O)(=O)NCF)c1 + [H]; 473.4
- C-H: CSc1cc[c]c(S(=O)(=O)NCF)c1 + [H]; 482.3
- N-H: CSc1cccc(S(=O)(=O)[N]CF)c1 + [H]; 440.6
- C-H: CSc1cccc(S(=O)(=O)N[CH]F)c1 + [H]; 418.5
- C-H: CSc1[c]c(S(=O)(=O)NCF)ccc1 + [H]; 476.0

CSc1cccc(S(=O)(=O)NCN)c1

- C-S: [CH3] + NCNS(=O)(=O)c1cccc([S])c1; 290.2
- C-S: C[S] + NCNS(=O)(=O)c1c[c]ccc1; 365.0
- C-S: CSc1c[c]ccc1 + NCN[S](=O)=O; 350.1
- N-S: CSc1cccc([S](=O)=O)c1 + [NH]CN; 306.4
- C-N: CSc1cccc(S([NH])(=O)=O)c1 + [CH2]N; 354.8
- C-N: [CH2]NS(=O)(=O)c1cccc(SC)c1 + [NH2]; 349.4
- C-H: [CH2]Sc1cccc(S(=O)(=O)NCN)c1 + [H]; 396.6
- C-H: CSc1[c]ccc(S(=O)(=O)NCN)c1 + [H]; 474.8
- C-H: CSc1c[c]cc(S(=O)(=O)NCN)c1 + [H]; 473.0
- C-H: CSc1cc[c]c(S(=O)(=O)NCN)c1 + [H]; 481.0
- N-H: CSc1cccc(S(=O)(=O)[N]CN)c1 + [H]; 421.6
- C-H: CSc1cccc(S(=O)(=O)N[CH]N)c1 + [H]; 388.6
- N-H: CSc1cccc(S(=O)(=O)NC[NH])c1 + [H]; 426.6
- C-H: CSc1[c]c(S(=O)(=O)NCN)ccc1 + [H]; 475.3

CSc1cccc(S(=O)(=O)NCOC(C)=O)c1

- C-S: [CH3] + CC(=O)OCNS(=O)(=O)c1cccc([S])c1; 292.9
- C-S: C[S] + CC(=O)OCNS(=O)(=O)c1c[c]ccc1; 368.4
- C-S: CSc1c[c]ccc1 + CC(=O)OCN[S](=O)=O; 368.5
- N-S: CSc1cccc([S](=O)=O)c1 + CC(=O)OC[NH]; 330.6
- C-N: CSc1cccc(S([NH])(=O)=O)c1 + [CH2]OC(C)=O; 400.0
- C-O: [CH2]NS(=O)(=O)c1cccc(SC)c1 + CC([O])=O; 379.0
- C-O: CSc1cccc(S(=O)(=O)NC[O])c1 + C[C]=O; 431.7
- C-C: CSc1cccc(S(=O)(=O)NCO[C]=O)c1 + [CH3]; 406.3
- C-H: [CH2]Sc1cccc(S(=O)(=O)NCOC(C)=O)c1 + [H]; 395.4
- C-H: CSc1[c]ccc(S(=O)(=O)NCOC(C)=O)c1 + [H]; 475.4
- C-H: CSc1c[c]cc(S(=O)(=O)NCOC(C)=O)c1 + [H]; 473.2
- C-H: CSc1cc[c]c(S(=O)(=O)NCOC(C)=O)c1 + [H]; 483.2
- N-H: CSc1cccc(S(=O)(=O)[N]COC(C)=O)c1 + [H]; 460.6
- C-H: CSc1cccc(S(=O)(=O)N[CH]OC(C)=O)c1 + [H]; 418.3
- C-H: [CH2]C(=O)OCNS(=O)(=O)c1cccc(SC)c1 + [H]; 413.3
- C-H: CSc1[c]c(S(=O)(=O)NCOC(C)=O)ccc1 + [H]; 473.6

CSc1cccc(S(=O)(=O)NCS)c1

- C-S: [CH3] + O=S(=O)(NCS)c1cccc([S])c1; 290.5
- C-S: C[S] + O=S(=O)(NCS)c1c[c]ccc1; 362.7
- C-S: CSc1c[c]ccc1 + O=[S](=O)NCS; 358.6
- N-S: CSc1cccc([S](=O)=O)c1 + [NH]CS; 304.1
- C-N: CSc1cccc(S([NH])(=O)=O)c1 + [CH2]S; 345.8
- C-S: [CH2]NS(=O)(=O)c1cccc(SC)c1 + [SH]; 290.1
- C-H: [CH2]Sc1cccc(S(=O)(=O)NCS)c1 + [H]; 396.0
- C-H: CSc1[c]ccc(S(=O)(=O)NCS)c1 + [H]; 475.7
- C-H: CSc1c[c]cc(S(=O)(=O)NCS)c1 + [H]; 473.5
- C-H: CSc1cc[c]c(S(=O)(=O)NCS)c1 + [H]; 481.2
- N-H: CSc1cccc(S(=O)(=O)[N]CS)c1 + [H]; 430.0
- C-H: CSc1cccc(S(=O)(=O)N[CH]S)c1 + [H]; 384.3
- S-H: CSc1cccc(S(=O)(=O)NC[S])c1 + [H]; 367.4
- C-H: CSc1[c]c(S(=O)(=O)NCS)ccc1 + [H]; 475.5